Enthalpies of isomers, calculated (gas phase, 298.15 K)

**C18H21NO3 (±0.9 kcal/mol)**

isomer	enthalpy above the lowest of these (kcal/mol)
C[C@]1(C(=O)O)C[C@@H](O)[C@@](C)(Cc2ccc3cnccc3c2)C1	0.0
O=C(Nc1ccccc1)c1ccoc1OC1CCCCCC1	31.9
O=C(CO[C@H]1CCCNCC1)Oc1ccc2ccccc2c1	35.9
O=C(Oc1occ2ccccc12)[C@]12CCCC[C@@H]1CCCN2	37.0
CC(C)c1ccccc1CC(=O)c1cc(CO)ccc1NO	58.5

**C6H10N2 (±0.4 kcal/mol)**

isomer	enthalpy above the lowest of these (kcal/mol)
N#C[C@H]1CC[C@H](N)C1	0.0
CC(C)c1ccn[nH]1	5.3
C=C(C)C[C@H](N)C#N	14.6
C=CC[C@H](C#N)CN	17.2
CC(C)[C@H]1N[C@@H]1C#N	24.5
C=C(C)C1=NNCC1	27.2
C1C[C@H](C2CC2)N=N1	43.8
C#C[C@H]1CCNCN1	46.9